Geometry and vibrations (computed, isolated molecules, Å, at the energy minimum)

**C=Cc1cc(N)no1, C5H6N2O**

Frequencies (harmonic, cm-1): 83, 187, 208, 278, 356, 364, 498, 560, 621, 642, 723, 742, 756, 800, 950, 950, 997, 1007, 1024, 1055, 1142, 1173, 1319, 1348, 1436, 1509, 1543, 1621, 1660, 1706, 3164, 3192, 3262, 3274, 3566, 3671
Zero-point energy: 67.7 kcal/mol
Entropy at 298.15 K (vibrations below 60 cm^-1 counted as 60): 349.3 J/(mol K)
Rotational constants (GHz): 7.514, 1.313, 1.119

14
C5H6N2O
C -0.924 -2.510 -1.211
C -0.145 -1.918 -0.301
C -0.053 -0.480 -0.133
C 0.680 0.284 0.719
C 0.315 1.614 0.373
N 0.835 2.784 0.896
N -0.567 1.644 -0.596
O -0.799 0.302 -0.930
H -1.537 -1.928 -1.883
H -0.956 -3.585 -1.292
H 0.469 -2.503 0.369
H 1.382 -0.045 1.463
H 1.003 2.745 1.887
H 0.296 3.596 0.640

**C=C/C=C(/C(=O)CN)C(C)C, C9H15NO**

Frequencies (harmonic, cm-1): 29, 68, 88, 114, 134, 154, 190, 198, 221, 233, 253, 282, 329, 365, 419, 442, 462, 519, 650, 680, 694, 760, 863, 886, 914, 932, 942, 943, 978, 988, 1008, 1021, 1109, 1143, 1145, 1170, 1208, 1225, 1267, 1290, 1322, 1346, 1372, 1393, 1397, 1416, 1429, 1461, 1492, 1503, 1508, 1509, 1526, 1627, 1638, 1679, 1725, 2998, 3037, 3040, 3057, 3070, 3106, 3108, 3142, 3147, 3148, 3166, 3194, 3246, 3507, 3612
Zero-point energy: 141.9 kcal/mol
Entropy at 298.15 K (vibrations below 60 cm^-1 counted as 60): 471.9 J/(mol K)
Rotational constants (GHz): 1.171, 0.817, 0.539

26
C9H15NO
C 1.398 0.536 3.454
C 0.725 0.831 2.333
C 0.597 -0.118 1.243
C -0.039 0.063 0.064
C 0.010 -1.034 -0.942
O -0.421 -0.872 -2.070
C 0.631 -2.377 -0.573
N 0.360 -3.358 -1.606
C -0.765 1.336 -0.307
C -0.045 2.100 -1.420
C -2.233 1.087 -0.662
H 1.494 1.251 4.257
H 1.866 -0.431 3.587
H 0.272 1.808 2.235
H 1.094 -1.065 1.424
H 1.700 -2.198 -0.411
H 0.216 -2.705 0.382
H 0.149 -2.870 -2.468
H 1.160 -3.950 -1.764
H -0.759 1.974 0.577
H 0.985 2.322 -1.137
H -0.036 1.523 -2.341
H -0.555 3.045 -1.609
H -2.321 0.518 -1.583
H -2.742 2.041 -0.795
H -2.741 0.542 0.134

**CSc1ccc(-c2ccc([N+](=O)[O-])cc2)o1, C11H9NO3S**

Frequencies (harmonic, cm-1): 25, 37, 57, 62, 80, 111, 152, 171, 212, 259, 287, 315, 348, 414, 444, 483, 497, 532, 548, 638, 642, 676, 701, 720, 729, 769, 806, 846, 865, 870, 878, 937, 956, 977, 986, 996, 998, 1032, 1037, 1080, 1124, 1134, 1155, 1201, 1231, 1310, 1323, 1341, 1353, 1378, 1383, 1446, 1474, 1491, 1510, 1547, 1581, 1620, 1651, 1654, 3056, 3154, 3158, 3201, 3214, 3236, 3236, 3259, 3274
Zero-point energy: 114.2 kcal/mol
Entropy at 298.15 K (vibrations below 60 cm^-1 counted as 60): 509.5 J/(mol K)
Rotational constants (GHz): 1.489, 0.184, 0.167

25
C11H9NO3S
C -0.517 0.478 -4.574
S 0.910 -0.585 -4.246
C 0.495 -1.162 -2.668
C 0.190 -2.407 -2.208
C 0.006 -2.285 -0.800
C 0.203 -0.969 -0.498
C 0.144 -0.216 0.744
C -0.277 -0.840 1.924
C -0.335 -0.135 3.114
C 0.028 1.205 3.111
N -0.034 1.958 4.367
O 0.288 3.136 4.338
O -0.405 1.361 5.367
C 0.447 1.852 1.960
C 0.505 1.135 0.774
O 0.514 -0.274 -1.627
H -0.337 0.943 -5.541
H -1.428 -0.112 -4.616
H -0.596 1.249 -3.814
H 0.106 -3.293 -2.812
H -0.239 -3.070 -0.107
H -0.565 -1.881 1.911
H -0.658 -0.599 4.032
H 0.721 2.894 2.004
H 0.834 1.619 -0.133

**COc1ccc([C@@H](CS)CC=O)cc1, C11H14O2S**

Frequencies (harmonic, cm-1): 32, 44, 60, 91, 109, 123, 153, 177, 198, 238, 249, 263, 288, 326, 403, 421, 444, 465, 550, 552, 646, 666, 688, 737, 745, 771, 811, 826, 844, 850, 923, 951, 974, 991, 1029, 1039, 1074, 1086, 1090, 1129, 1183, 1193, 1198, 1213, 1218, 1234, 1268, 1290, 1327, 1332, 1338, 1381, 1397, 1419, 1452, 1457, 1478, 1480, 1507, 1518, 1555, 1629, 1664, 1780, 2699, 2928, 3010, 3023, 3052, 3057, 3076, 3091, 3105, 3159, 3163, 3190, 3204, 3221
Zero-point energy: 142.3 kcal/mol
Entropy at 298.15 K (vibrations below 60 cm^-1 counted as 60): 507.9 J/(mol K)
Rotational constants (GHz): 0.792, 0.381, 0.300

28
C11H14O2S
C 1.159 -1.902 -3.941
O 0.232 -0.906 -3.555
C 0.211 -0.567 -2.238
C 1.047 -1.112 -1.269
C 0.936 -0.683 0.053
C 0.009 0.278 0.433
C -0.093 0.734 1.871
C 0.040 2.251 2.003
S 1.634 2.903 1.442
C -1.407 0.276 2.500
C -1.475 -1.207 2.750
O -0.528 -1.953 2.686
C -0.823 0.812 -0.557
C -0.727 0.402 -1.876
H 2.184 -1.584 -3.749
H 1.018 -2.045 -5.007
H 0.968 -2.842 -3.420
H 1.779 -1.863 -1.520
H 1.582 -1.118 0.804
H 0.727 0.274 2.424
H -0.022 2.538 3.054
H -0.766 2.763 1.479
H 1.541 2.448 0.186
H -2.266 0.558 1.885
H -1.566 0.756 3.474
H -2.470 -1.594 3.033
H -1.557 1.567 -0.302
H -1.366 0.817 -2.641

**NC(=O)N1C[C@@H]2OCC[C@@H]2[C@H]1[C@H](N)O, C8H15N3O3**

Frequencies (harmonic, cm-1): 42, 62, 78, 100, 140, 195, 210, 235, 293, 330, 341, 360, 387, 419, 426, 503, 525, 540, 569, 603, 626, 652, 681, 784, 825, 835, 882, 892, 898, 915, 948, 976, 1003, 1019, 1055, 1061, 1095, 1105, 1124, 1140, 1156, 1180, 1196, 1199, 1236, 1254, 1264, 1280, 1296, 1310, 1328, 1338, 1366, 1371, 1389, 1399, 1409, 1422, 1484, 1494, 1497, 1510, 1538, 1634, 1669, 1715, 3018, 3019, 3023, 3040, 3066, 3067, 3110, 3113, 3114, 3129, 3492, 3579, 3596, 3623, 3713
Zero-point energy: 156.6 kcal/mol
Entropy at 298.15 K (vibrations below 60 cm^-1 counted as 60): 471.0 J/(mol K)
Rotational constants (GHz): 0.854, 0.709, 0.471

29
C8H15N3O3
N 0.796 -2.566 -2.046
C 0.659 -2.029 -0.786
O 1.237 -2.520 0.182
N -0.116 -0.921 -0.677
C -0.628 -0.132 -1.788
C -0.425 1.302 -1.332
O 0.885 1.755 -1.667
C 1.628 2.026 -0.476
C 0.583 2.266 0.600
C -0.492 1.264 0.199
C -0.150 -0.186 0.588
C -1.153 -0.760 1.587
N -1.043 0.018 2.802
O -0.988 -2.145 1.781
H 0.051 -2.436 -2.706
H 1.189 -3.491 -2.024
H -1.688 -0.336 -1.964
H -0.065 -0.318 -2.700
H -1.152 1.978 -1.784
H 2.266 2.885 -0.668
H 2.259 1.166 -0.233
H 0.195 3.282 0.529
H 0.954 2.104 1.610
H -1.474 1.533 0.582
H 0.843 -0.251 1.043
H -2.166 -0.613 1.202
H -1.745 -0.294 3.459
H -0.146 -0.176 3.234
H -0.113 -2.406 1.453

**CN(/C=C\P(C)C)CC1CC1, C9H18NP**

Frequencies (harmonic, cm-1): 22, 35, 58, 83, 122, 156, 203, 217, 221, 231, 246, 265, 277, 298, 345, 415, 472, 502, 667, 703, 718, 725, 737, 778, 812, 830, 846, 870, 887, 912, 929, 960, 966, 976, 1022, 1052, 1078, 1088, 1137, 1144, 1157, 1202, 1218, 1230, 1273, 1300, 1310, 1325, 1359, 1421, 1427, 1438, 1465, 1466, 1466, 1474, 1475, 1481, 1486, 1489, 1507, 1519, 1656, 3013, 3019, 3020, 3024, 3078, 3090, 3099, 3106, 3106, 3126, 3127, 3132, 3140, 3141, 3144, 3158, 3227, 3240
Zero-point energy: 160.3 kcal/mol
Entropy at 298.15 K (vibrations below 60 cm^-1 counted as 60): 490.7 J/(mol K)
Rotational constants (GHz): 2.138, 0.391, 0.377

29
C9H18NP
C -0.857 0.820 1.137
N -0.674 1.004 -0.284
C -0.596 -0.069 -1.131
C -0.731 -1.401 -0.923
P -0.915 -2.370 0.590
C 0.360 -3.652 0.244
C -2.396 -3.362 0.130
C 0.022 2.211 -0.692
C 1.491 2.220 -0.353
C 2.201 3.539 -0.259
C 1.941 2.733 0.984
H -1.062 1.791 1.585
H -1.702 0.160 1.317
H 0.016 0.381 1.627
H -0.429 0.247 -2.156
H -0.697 -1.986 -1.839
H 0.250 -4.067 -0.759
H 1.351 -3.212 0.338
H 0.271 -4.458 0.973
H -2.529 -4.170 0.848
H -3.282 -2.730 0.157
H -2.297 -3.787 -0.871
H -0.461 3.067 -0.214
H -0.111 2.323 -1.770
H 2.054 1.393 -0.767
H 3.214 3.601 -0.623
H 1.609 4.431 -0.409
H 1.179 3.093 1.662
H 2.780 2.251 1.460